**Enthalpies of isomers, calculated (isolated molecules, 298.15 K)**

C5H8N2O2 (±0.4 kcal/mol)

| isomer | relative enthalpy (kcal/mol) |
| --- | --- |
| CC[C@H]1NC(=O)NC1=O | 0.0 |
| NC[C@H]1CC(=O)NC1=O | 8.3 |
| CC(=O)N[C@H]1CC(=O)N1 | 25.6 |
| CC(=O)NC1=NCCO1 | 28.0 |
| CC(=O)N[C@H]1CNC1=O | 29.5 |
| O=CNC(=O)NC1CC1 | 30.2 |
| CC[C@H](NC#N)C(=O)O | 31.0 |
| CC#CNC(=O)NCO | 57.5 |
| C=CNC(=O)N[C@H]1CO1 | 57.8 |
| C#C[C@H](NCN)C(=O)O | 70.3 |
| C#CNC(=O)NCOC | 72.5 |
| CC#CNC(=O)NOC | 105.0 |

C8H8BrClS (±0.5 kcal/mol)

| isomer | relative enthalpy (kcal/mol) |
| --- | --- |
| SC[C@H](Br)c1ccc(Cl)cc1 | 0.0 |
| S[C@H](Br)Cc1ccc(Cl)cc1 | 2.1 |
| Clc1ccc(CSCBr)cc1 | 2.8 |

C9H18N2O (±0.2 kcal/mol)

| isomer | relative enthalpy (kcal/mol) |
| --- | --- |
| C=C[C@H](OC/C=C/CN)N(C)C | 0.0 |
| C=C[C@H](OC/C=C\CN)N(C)C | 1.6 |

C11H16N6O3S2 (±0.3 kcal/mol)

| isomer | relative enthalpy (kcal/mol) |
| --- | --- |
| C[C@H](CS(N)(=O)=O)[C@@H]1C[C@H]([C@H](O)c2nn[nH]n2)c2sncc21 | 0.0 |
| C[C@H](CS(N)(=O)=O)[C@H]1C[C@@H]([C@@H](O)c2nn[nH]n2)c2sncc21 | 0.1 |
| C[C@H](CS(N)(=O)=O)[C@H]1C[C@H]([C@@H](O)c2nn[nH]n2)c2sncc21 | 2.7 |
| C[C@H](CS(N)(=O)=O)[C@H]1C[C@H]([C@H](O)c2nn[nH]n2)c2sncc21 | 2.8 |

C9H7F6N5O (±0.3 kcal/mol)

| isomer | relative enthalpy (kcal/mol) |
| --- | --- |
| C[C@](C#N)(c1nc([C@H](N)C=O)n(C(F)(F)F)n1)C(F)(F)F | 0.0 |
| C[C@](C#N)(c1nc([C@@H](N)C=O)n(C(F)(F)F)n1)C(F)(F)F | 0.1 |

C12H14OS (±0.2 kcal/mol)

| isomer | relative enthalpy (kcal/mol) |
| --- | --- |
| CS/C=C\[C@H](C=O)c1ccc(C)cc1 | 0.0 |
| CS/C=C/[C@H](C=O)c1ccc(C)cc1 | 1.7 |

C12H22O2S (±0.7 kcal/mol)

| isomer | relative enthalpy (kcal/mol) |
| --- | --- |
| CS(=O)(=O)[C@H]1CCC[C@@H]2CCCC[C@H]2C1 | 0.0 |
| CS(=O)(=O)[C@H]1CC[C@@H]2CCCCC[C@H]2C1 | 0.3 |
| OCC1(O[C@H]2CCCCS2)CCCCC1 | 2.2 |
| CCO[C@]12CCCC[C@@H]1O[C@H](C)CCS2 | 10.0 |
| CC(C)[C@]12CCC[C@@]1(CO)[C@@H](S)COC2 | 14.6 |
| C=C[C@H](C[C@@H](C=C)S(C)(=O)=O)C(C)(C)C | 32.0 |
| C[C@H]([C@@H]1COSC1)[C@H]1CCCCCCO1 | 35.2 |
| CCO[C@H](COC)C[C@]1(C)S[C@@H]2CC[C@@H]21 | 56.1 |

C10H8S (±0.2 kcal/mol)

| isomer | relative enthalpy (kcal/mol) |
| --- | --- |
| C#CC(=C)/C=C/c1cccs1 | 0.0 |
| C#CC(=C)/C=C\c1cccs1 | 6.5 |